Calculated conformers (gas phase, atoms numbered as in the SMILES, hydrogens last, machine-learned potential, ±0.4 kJ/mol):

**O=CCO[C@@]1(CN[C@@H]2CCCOC2)O[C@H](CC(F)F)CS1**

| conformer | shape | relative energy (kJ/mol) |
| --- | --- | --- |
| 1 | O1-C2-C3-O4 140°; C2-C3-O4-C5 -69°; C3-O4-C5-C6 -50°; O4-C5-C6-N7 -49°; C5-C6-N7-C8 -173°; N7 on C8 equatorial | 0.0 |
| 2 | O1-C2-C3-O4 150°; C2-C3-O4-C5 -79°; C3-O4-C5-C6 -165°; O4-C5-C6-N7 177°; C5-C6-N7-C8 158°; N7 on C8 equatorial | 5.3 |
| 3 | O1-C2-C3-O4 10°; C2-C3-O4-C5 91°; C3-O4-C5-C6 92°; O4-C5-C6-N7 174°; C5-C6-N7-C8 175°; N7 on C8 equatorial | 6.8 |
| 4 | O1-C2-C3-O4 -2°; C2-C3-O4-C5 -97°; C3-O4-C5-C6 -59°; O4-C5-C6-N7 -41°; C5-C6-N7-C8 -172°; N7 on C8 equatorial | 7.7 |
| 5 | O1-C2-C3-O4 4°; C2-C3-O4-C5 -93°; C3-O4-C5-C6 -71°; O4-C5-C6-N7 65°; C5-C6-N7-C8 72°; N7 on C8 equatorial | 9.8 |

**O=CCO[C@@]1(CN[C@H]2CCCOC2)O[C@@H](CC(F)F)CS1**

| conformer | shape | relative energy (kJ/mol) |
| --- | --- | --- |
| 1 | O1-C2-C3-O4 154°; C2-C3-O4-C5 -81°; C3-O4-C5-C6 178°; O4-C5-C6-N7 -73°; C5-C6-N7-C8 124°; N7 on C8 equatorial | 0.0 |
| 2 | O1-C2-C3-O4 -169°; C2-C3-O4-C5 -166°; C3-O4-C5-C6 -176°; O4-C5-C6-N7 56°; C5-C6-N7-C8 -173°; N7 on C8 equatorial | 2.9 |
| 3 | O1-C2-C3-O4 -165°; C2-C3-O4-C5 -166°; C3-O4-C5-C6 -176°; O4-C5-C6-N7 57°; C5-C6-N7-C8 172°; N7 on C8 equatorial | 11.0 |
| 4 | O1-C2-C3-O4 156°; C2-C3-O4-C5 101°; C3-O4-C5-C6 -64°; O4-C5-C6-N7 -54°; C5-C6-N7-C8 -166°; N7 on C8 axial | 17.7 |
| 5 | O1-C2-C3-O4 -168°; C2-C3-O4-C5 -175°; C3-O4-C5-C6 -180°; O4-C5-C6-N7 162°; C5-C6-N7-C8 156° | 25.6 |

**O=CCO[C@@]1(S)CCC[C@@](O[C@@H]2OCCCS2)([N+](=O)[O-])CS1**

| conformer | shape | relative energy (kJ/mol) |
| --- | --- | --- |
| 1 | O1-C2-C3-O4 176°; C2-C3-O4-C5 179°; C3-O4-C5-S6 60°; O4-C5-S6-H26 52°; C9-C10-O11-C12 38° | 0.0 |
| 2 | O1-C2-C3-O4 -12°; C2-C3-O4-C5 145°; C3-O4-C5-S6 54°; O4-C5-S6-H26 76°; C9-C10-O11-C12 168° | 0.1 |
| 3 | O1-C2-C3-O4 3°; C2-C3-O4-C5 -100°; C3-O4-C5-S6 44°; O4-C5-S6-H26 67°; C9-C10-O11-C12 52°; O11 on C12 equatorial | 2.4 |
| 4 | O1-C2-C3-O4 177°; C2-C3-O4-C5 179°; C3-O4-C5-S6 65°; O4-C5-S6-H26 -146°; C9-C10-O11-C12 40° | 7.0 |
| 5 | O1-C2-C3-O4 1°; C2-C3-O4-C5 98°; C3-O4-C5-S6 71°; O4-C5-S6-H26 45°; C9-C10-O11-C12 167° | 12.5 |

**O=CCO[C@@]1(S)CCC[C@](O[C@H]2OCCCS2)([N+](=O)[O-])CS1**

| conformer | shape | relative energy (kJ/mol) |
| --- | --- | --- |
| 1 | O1-C2-C3-O4 -174°; C2-C3-O4-C5 91°; C3-O4-C5-S6 64°; O4-C5-S6-H26 47°; C9-C10-O11-C12 -53°; O11 on C12 equatorial | 0.0 |
| 2 | O1-C2-C3-O4 2°; C2-C3-O4-C5 -101°; C3-O4-C5-S6 55°; O4-C5-S6-H26 -154°; C9-C10-O11-C12 -55° | 10.1 |
| 3 | O1-C2-C3-O4 152°; C2-C3-O4-C5 -79°; C3-O4-C5-S6 165°; O4-C5-S6-H26 41°; C9-C10-O11-C12 -54°; O11 on C12 equatorial | 12.5 |
| 4 | O1-C2-C3-O4 152°; C2-C3-O4-C5 -79°; C3-O4-C5-S6 164°; O4-C5-S6-H26 41°; C9-C10-O11-C12 -165°; O11 on C12 equatorial | 13.3 |
| 5 | O1-C2-C3-O4 -140°; C2-C3-O4-C5 81°; C3-O4-C5-S6 162°; O4-C5-S6-H26 40°; C9-C10-O11-C12 -52°; O11 on C12 axial | 14.3 |

**O=CCO[C@@H]1CCSC[C@@H]1NOC=O**

| conformer | shape | relative energy (kJ/mol) |
| --- | --- | --- |
| 1 | O1-C2-C3-O4 4°; C2-C3-O4-C5 -164°; C3-O4-C5-C6 -80°; C9-C10-N11-O12 -56°; C10-N11-O12-C13 -103°; O4 on C5 axial; N11 on C10 equatorial; hydrogen bond N11-H···O14 2.08 Å | 0.0 |
| 2 | O1-C2-C3-O4 -1°; C2-C3-O4-C5 -94°; C3-O4-C5-C6 -91°; C9-C10-N11-O12 48°; C10-N11-O12-C13 121°; O4 on C5 axial; N11 on C10 equatorial | 0.9 |
| 3 | O1-C2-C3-O4 -4°; C2-C3-O4-C5 62°; C3-O4-C5-C6 165°; C9-C10-N11-O12 63°; C10-N11-O12-C13 -142°; O4 on C5 equatorial; N11 on C10 axial | 4.8 |
| 4 | O1-C2-C3-O4 180°; C2-C3-O4-C5 -171°; C3-O4-C5-C6 -72°; C9-C10-N11-O12 68°; C10-N11-O12-C13 118°; O4 on C5 equatorial; N11 on C10 axial; hydrogen bond N11-H···O14 2.04 Å | 6.4 |
| 5 | O1-C2-C3-O4 1°; C2-C3-O4-C5 173°; C3-O4-C5-C6 -147°; C9-C10-N11-O12 162°; C10-N11-O12-C13 145°; O4 on C5 axial; N11 on C10 equatorial | 11.0 |

**O=CCOc1n[nH]c(F)n1**

| conformer | shape | relative energy (kJ/mol) |
| --- | --- | --- |
| 1 | O1-C2-C3-O4 -176°; C2-C3-O4-C5 71°; C3-O4-C5-N6 -1° | 0.0 |
| 2 | O1-C2-C3-O4 -178°; C2-C3-O4-C5 -178°; C3-O4-C5-N6 0° | 1.8 |
| 3 | O1-C2-C3-O4 178°; C2-C3-O4-C5 -71°; C3-O4-C5-N6 -178° | 4.0 |
| 4 | O1-C2-C3-O4 0°; C2-C3-O4-C5 -179°; C3-O4-C5-N6 0° | 9.0 |

14
O=CCOc1n[nH]c(F)n1 conformer 1, 0.0 kJ/mol
O 1.992 0.354 -2.638
C 1.739 0.261 -1.466
C 1.342 -1.055 -0.831
O 0.995 -0.897 0.540
C -0.158 -0.263 0.738
N -0.908 0.205 -0.240
N -1.944 0.761 0.467
C -1.717 0.575 1.767
F -2.557 1.009 2.667
N -0.610 -0.062 2.007
H 1.814 1.120 -0.777
H 2.200 -1.722 -0.841
H 0.525 -1.499 -1.398
H -2.712 1.212 0.006

14
O=CCOc1n[nH]c(F)n1 conformer 2, 1.8 kJ/mol
O -3.485 1.940 -0.034
C -2.432 1.642 -0.537
C -1.447 0.729 0.147
O -0.315 0.629 -0.709
C 0.645 -0.178 -0.268
N 0.582 -0.838 0.870
N 1.783 -1.502 0.852
C 2.429 -1.181 -0.268
F 3.606 -1.679 -0.534
N 1.768 -0.351 -1.018
H -2.124 2.015 -1.528
H -1.899 -0.251 0.309
H -1.167 1.138 1.118
H 2.055 -2.113 1.599

14
O=CCOc1n[nH]c(F)n1 conformer 3, 4.0 kJ/mol
O -1.532 1.867 2.299
C -0.947 0.908 1.870
C -1.620 -0.106 0.970
O -0.727 -1.134 0.557
C 0.201 -0.752 -0.321
N 1.054 -1.624 -0.811
N 1.806 -0.819 -1.628
C 1.346 0.425 -1.556
F 1.886 1.396 -2.242
N 0.331 0.539 -0.746
H 0.105 0.694 2.129
H -2.401 -0.611 1.534
H -2.062 0.407 0.118
H 2.561 -1.191 -2.174

14
O=CCOc1n[nH]c(F)n1 conformer 4, 9.0 kJ/mol
O -0.693 1.652 -3.087
C 0.347 1.626 -2.487
C 0.583 0.908 -1.188
O -0.600 0.259 -0.779
C -0.491 -0.397 0.373
N 0.613 -0.443 1.092
N 0.205 -1.219 2.148
C -1.072 -1.551 1.961
F -1.709 -2.292 2.828
N -1.570 -1.067 0.863
H 1.245 2.151 -2.862
H 0.917 1.631 -0.437
H 1.400 0.192 -1.322
H 0.825 -1.451 2.900